# Conformers, computed (isolated molecules, atoms numbered as in the SMILES, hydrogens last, from a machine-learned potential, ±0.1 kcal/mol)

## C=C/C=C(/Br)C(=O)c1ccc(OC)cc1

conformer: shape | energy above the lowest (kcal/mol)
1: C1-C2-C3-C4 -178°; C3-C4-C6-O7 -58°; C4-C6-C8-C9 -17°; C10-C11-O12-C13 0° | 0.00
2: C1-C2-C3-C4 -178°; C3-C4-C6-O7 -62°; C4-C6-C8-C9 168°; C10-C11-O12-C13 179° | 0.01
3: C1-C2-C3-C4 178°; C3-C4-C6-O7 58°; C4-C6-C8-C9 17°; C10-C11-O12-C13 -179° | 0.06
4: C1-C2-C3-C4 -180°; C3-C4-C6-O7 115°; C4-C6-C8-C9 171°; C10-C11-O12-C13 -1° | 0.57

## C=C/C=C(\Br)C(=O)c1ccc(OC)cc1

1: C1-C2-C3-C4 -180°; C3-C4-C6-O7 -148°; C4-C6-C8-C9 33°; C10-C11-O12-C13 179° | 0.00
2: C1-C2-C3-C4 -179°; C3-C4-C6-O7 -147°; C4-C6-C8-C9 -151°; C10-C11-O12-C13 -179° | 0.00
3: C1-C2-C3-C4 -180°; C3-C4-C6-O7 41°; C4-C6-C8-C9 -161°; C10-C11-O12-C13 -180° | 0.47
4: C1-C2-C3-C4 -179°; C3-C4-C6-O7 42°; C4-C6-C8-C9 -160°; C10-C11-O12-C13 1° | 0.49

## C=C/C=C(\Br)C(=O)c1cccs1

1: C1-C2-C3-C4 -179°; C3-C4-C6-O7 36°; C4-C6-C8-C9 16° | 0.00
2: C1-C2-C3-C4 -179°; C3-C4-C6-O7 33°; C4-C6-C8-C9 -173° | 0.98
3: C1-C2-C3-C4 33°; C3-C4-C6-O7 45°; C4-C6-C8-C9 14° | 4.28
4: C1-C2-C3-C4 -30°; C3-C4-C6-O7 39°; C4-C6-C8-C9 14° | 4.40

## C=C/C=C(\C#CC)C(=O)Br

1: C1-C2-C3-C4 -180°; C3-C4-C8-O9 -180° | 0.00
2: C1-C2-C3-C4 7°; C3-C4-C8-O9 5° | 3.74
3: C1-C2-C3-C4 5°; C3-C4-C8-O9 -178° | 3.81

## C=C/C=C(\C#CC)C(=O)C(=C)C

1: C1-C2-C3-C4 179°; C3-C4-C8-O9 -29°; C4-C8-C10-C11 -24° | 0.00
2: C1-C2-C3-C4 -179°; C3-C4-C8-O9 -145°; C4-C8-C10-C11 31° | 0.62
3: C1-C2-C3-C4 -179°; C3-C4-C8-O9 28°; C4-C8-C10-C11 -139° | 1.79

## C=C/C=C(/C#CC)C(=O)C(C)(C)C

1: C1-C2-C3-C4 178°; C3-C4-C8-O9 45°; C4-C8-C10-C11 156° | 0.00
2: C1-C2-C3-C4 -39°; C3-C4-C8-O9 86°; C4-C8-C10-C11 146° | 4.09
3: C1-C2-C3-C4 -39°; C3-C4-C8-O9 88°; C4-C8-C10-C11 21° | 4.10